Geometry and vibrations (computed, gas phase, Å, at the energy minimum):

**N[C@H]1SCOC[C@]1(N)/N=C\c1cccc2nc[nH]c12, C12H15N5OS**

Harmonic vibrations (cm^-1): 36, 54, 91, 127, 142, 154, 163, 212, 234, 257, 283, 298, 310, 323, 350, 360, 398, 415, 438, 466, 478, 484, 549, 578, 594, 613, 629, 648, 665, 733, 750, 759, 775, 794, 813, 877, 890, 907, 918, 920, 927, 953, 960, 968, 977, 982, 994, 1047, 1059, 1082, 1130, 1136, 1149, 1155, 1179, 1190, 1235, 1243, 1257, 1287, 1302, 1308, 1324, 1327, 1347, 1354, 1375, 1391, 1418, 1433, 1469, 1478, 1492, 1499, 1525, 1540, 1629, 1638, 1652, 1660, 1686, 2982, 3010, 3014, 3070, 3140, 3171, 3172, 3173, 3197, 3213, 3250, 3451, 3496, 3523, 3588
Zero-point energy: 172.5 kcal/mol
Entropy at 298.15 K (vibrations below 60 cm^-1 counted as 60): 523.0 J/(mol K)
Rotational constants (GHz): 0.734, 0.218, 0.201

34
N[C@H]1SCOC[C@]1(N)/N=C\c1cccc2nc[nH]c12 C12H15N5OS
N -0.97 1.15 3.55
C -1.58 1.21 2.24
S -2.04 2.94 1.93
C -2.57 2.64 0.23
O -1.54 2.12 -0.56
C -1.20 0.79 -0.20
C -0.57 0.71 1.19
N 0.68 1.48 1.23
N -0.32 -0.67 1.61
C 0.13 -1.63 0.91
C 0.66 -1.80 -0.47
C 0.36 -3.01 -1.09
C 0.84 -3.34 -2.37
C 1.67 -2.47 -3.06
C 2.01 -1.27 -2.45
N 2.84 -0.26 -2.91
C 2.82 0.63 -1.95
N 2.05 0.28 -0.88
C 1.50 -0.94 -1.18
H -0.76 0.18 3.75
H -1.62 1.49 4.26
H -2.49 0.60 2.14
H -2.87 3.60 -0.19
H -3.43 1.96 0.23
H -2.09 0.16 -0.22
H -0.52 0.45 -0.97
H 0.96 1.51 2.21
H 0.43 2.43 0.99
H 0.12 -2.59 1.44
H -0.26 -3.73 -0.56
H 0.56 -4.29 -2.81
H 2.06 -2.72 -4.04
H 3.36 1.56 -1.97
H 1.78 0.84 -0.06

**C=C/C=C(/CC)C(=O)P(C)C, C9H15OP**

Harmonic vibrations (cm^-1): 38, 52, 70, 94, 131, 160, 163, 181, 192, 211, 227, 250, 254, 278, 342, 369, 432, 483, 508, 649, 686, 693, 729, 740, 798, 835, 873, 910, 916, 922, 937, 960, 975, 1025, 1030, 1091, 1107, 1159, 1248, 1290, 1318, 1330, 1334, 1354, 1376, 1411, 1459, 1463, 1464, 1475, 1478, 1482, 1507, 1512, 1631, 1667, 1685, 3034, 3036, 3040, 3052, 3094, 3117, 3119, 3120, 3127, 3128, 3139, 3146, 3150, 3171, 3245
Zero-point energy: 136.8 kcal/mol
Entropy at 298.15 K (vibrations below 60 cm^-1 counted as 60): 494.9 J/(mol K)
Rotational constants (GHz): 0.994, 0.818, 0.563

26
C=C/C=C(/CC)C(=O)P(C)C C9H15OP
C -1.32 0.46 -3.50
C -0.93 0.72 -2.25
C 0.39 0.34 -1.77
C 0.91 0.47 -0.54
C 2.34 0.09 -0.25
C 2.44 -1.08 0.73
C 0.18 1.02 0.65
O 0.78 1.71 1.45
P -1.61 0.64 0.96
C -1.61 -1.18 0.67
C -1.56 0.71 2.79
H -0.67 -0.04 -4.21
H -2.30 0.75 -3.85
H -1.60 1.23 -1.57
H 1.05 -0.05 -2.54
H 2.85 0.95 0.18
H 2.83 -0.17 -1.18
H 1.94 -1.97 0.33
H 3.48 -1.34 0.92
H 1.99 -0.83 1.69
H -1.51 -1.38 -0.39
H -2.57 -1.57 1.01
H -0.81 -1.68 1.21
H -1.40 1.74 3.10
H -2.52 0.37 3.17
H -0.76 0.09 3.20

**C=C/C=C(\CC)C(=O)P(C)C, C9H15OP**

Harmonic vibrations (cm^-1): 37, 42, 52, 95, 114, 148, 162, 180, 205, 209, 233, 243, 253, 295, 355, 394, 423, 490, 512, 680, 685, 703, 713, 738, 814, 832, 856, 891, 914, 935, 948, 972, 974, 1017, 1023, 1090, 1103, 1168, 1251, 1303, 1316, 1324, 1331, 1341, 1391, 1412, 1459, 1460, 1463, 1476, 1479, 1494, 1507, 1512, 1633, 1670, 1686, 3033, 3037, 3041, 3068, 3103, 3119, 3119, 3124, 3132, 3134, 3137, 3142, 3148, 3182, 3246
Zero-point energy: 136.9 kcal/mol
Entropy at 298.15 K (vibrations below 60 cm^-1 counted as 60): 497.2 J/(mol K)
Rotational constants (GHz): 1.208, 0.643, 0.492

26
C=C/C=C(\CC)C(=O)P(C)C C9H15OP
C 1.05 -3.69 -0.05
C 0.07 -2.79 0.11
C 0.18 -1.44 -0.40
C -0.76 -0.46 -0.29
C -2.09 -0.63 0.39
C -2.05 -0.10 1.83
C -0.47 0.88 -0.85
O -1.37 1.70 -0.99
P 1.28 1.31 -1.34
C 1.98 1.44 0.36
C 1.01 3.08 -1.71
H 0.96 -4.69 0.34
H 1.96 -3.43 -0.57
H -0.83 -3.07 0.64
H 1.10 -1.21 -0.93
H -2.82 -0.06 -0.18
H -2.39 -1.67 0.38
H -3.03 -0.18 2.29
H -1.34 -0.67 2.43
H -1.75 0.95 1.84
H 2.06 0.46 0.81
H 1.37 2.08 1.00
H 2.99 1.87 0.29
H 0.44 3.58 -0.93
H 1.98 3.56 -1.83
H 0.46 3.17 -2.65

**COC[C@H]1COC(=O)[C@@H]1O, C6H10O4**

Harmonic vibrations (cm^-1): 66, 73, 97, 154, 208, 222, 239, 281, 337, 355, 374, 541, 567, 622, 678, 727, 881, 911, 937, 970, 1052, 1078, 1130, 1140, 1156, 1176, 1189, 1216, 1227, 1235, 1268, 1272, 1330, 1356, 1389, 1408, 1423, 1454, 1484, 1501, 1513, 1529, 1534, 1848, 2981, 3002, 3013, 3025, 3061, 3065, 3087, 3147, 3150, 3773
Zero-point energy: 103.6 kcal/mol
Entropy at 298.15 K (vibrations below 60 cm^-1 counted as 60): 415.1 J/(mol K)
Rotational constants (GHz): 2.541, 0.835, 0.715

20
COC[C@H]1COC(=O)[C@@H]1O C6H10O4
C -2.72 1.19 -0.00
O -1.54 0.45 -0.24
C -0.75 0.34 0.92
C 0.53 -0.39 0.57
C 0.32 -1.77 -0.04
O 1.52 -2.04 -0.80
C 2.18 -0.89 -1.04
O 3.25 -0.82 -1.57
C 1.37 0.28 -0.50
O 2.19 1.31 -0.03
H -2.48 2.21 0.31
H -3.28 1.21 -0.93
H -3.33 0.72 0.77
H -1.30 -0.21 1.70
H -0.51 1.33 1.31
H 1.15 -0.47 1.47
H 0.22 -2.56 0.69
H -0.53 -1.78 -0.73
H 0.71 0.62 -1.31
H 3.00 1.28 -0.55

**C=CC1CC[C@H]2N[C@@H]2CC1, C9H15N**

Harmonic vibrations (cm^-1): 83, 99, 166, 215, 269, 291, 315, 366, 381, 456, 471, 488, 542, 680, 758, 811, 851, 866, 888, 927, 930, 955, 966, 989, 1009, 1022, 1027, 1066, 1088, 1106, 1126, 1134, 1163, 1216, 1242, 1254, 1261, 1281, 1292, 1304, 1320, 1326, 1347, 1354, 1366, 1387, 1406, 1462, 1483, 1490, 1503, 1504, 1516, 1690, 3011, 3024, 3031, 3034, 3049, 3070, 3075, 3080, 3100, 3125, 3125, 3135, 3143, 3233, 3500
Zero-point energy: 141.9 kcal/mol
Entropy at 298.15 K (vibrations below 60 cm^-1 counted as 60): 394.3 J/(mol K)
Rotational constants (GHz): 2.560, 0.913, 0.749

25
C=CC1CC[C@H]2N[C@@H]2CC1 C9H15N
C 2.60 1.15 1.89
C 1.81 0.13 1.54
C 0.69 0.21 0.54
C -0.63 -0.07 1.31
C -1.96 0.17 0.57
C -1.81 -0.54 -0.74
N -2.29 -0.24 -2.10
C -0.94 0.16 -1.68
C 0.37 -0.51 -1.99
C 1.04 -0.78 -0.62
H 3.38 1.03 2.62
H 2.47 2.13 1.44
H 1.96 -0.84 2.01
H 0.68 1.23 0.15
H -0.61 0.53 2.22
H -0.60 -1.12 1.63
H -2.79 -0.20 1.18
H -2.12 1.24 0.41
H -1.62 -1.60 -0.63
H -2.88 0.59 -2.10
H -0.84 1.22 -1.47
H 0.20 -1.44 -2.53
H 1.00 0.12 -2.62
H 2.12 -0.79 -0.75
H 0.77 -1.78 -0.28

**C=C[C@H]1CC[C@H]2N[C@H]2CC1, C9H15N**

Harmonic vibrations (cm^-1): 64, 80, 194, 205, 240, 262, 321, 357, 407, 432, 479, 586, 592, 674, 735, 781, 835, 868, 870, 917, 929, 932, 968, 997, 1014, 1023, 1069, 1076, 1095, 1111, 1144, 1158, 1181, 1203, 1222, 1246, 1286, 1290, 1304, 1316, 1331, 1343, 1389, 1401, 1406, 1412, 1427, 1462, 1478, 1481, 1490, 1494, 1505, 1692, 2998, 3016, 3017, 3033, 3035, 3058, 3059, 3082, 3085, 3115, 3127, 3128, 3142, 3232, 3528
Zero-point energy: 142.1 kcal/mol
Entropy at 298.15 K (vibrations below 60 cm^-1 counted as 60): 397.6 J/(mol K)
Rotational constants (GHz): 2.611, 0.903, 0.761

25
C=C[C@H]1CC[C@H]2N[C@H]2CC1 C9H15N
C 3.35 0.57 1.09
C 2.17 1.00 0.65
C 1.00 0.12 0.33
C -0.16 0.47 1.26
C -1.32 -0.52 1.30
C -2.20 -0.58 0.09
N -2.25 0.59 -0.81
C -1.73 -0.70 -1.31
C -0.29 -0.78 -1.74
C 0.66 0.27 -1.16
H 4.16 1.26 1.30
H 3.55 -0.48 1.24
H 2.01 2.07 0.51
H 1.30 -0.92 0.52
H 0.24 0.54 2.28
H -0.54 1.46 1.00
H -0.93 -1.53 1.50
H -1.95 -0.26 2.16
H -3.16 -1.06 0.28
H -3.19 0.74 -1.14
H -2.40 -1.25 -1.96
H 0.09 -1.78 -1.51
H -0.26 -0.68 -2.82
H 0.25 1.26 -1.33
H 1.60 0.20 -1.72